## Bond lengths and angles, calculated (isolated molecules, atoms numbered as in the SMILES, hydrogens last)

### C[Si](C)(C)[C@]12CCN[C@@H]1CC[C@H](C#N)CC2

| bond | length (Å) |
| --- | --- |
| C1-Si2 | 1.876 |
| Si2-C3 | 1.876 |
| Si2-C4 | 1.869 |
| Si2-C5 | 1.917 |
| C5-C6 | 1.558 |
| C6-C7 | 1.540 |
| C7-N8 | 1.466 |
| N8-C9 | 1.460 |
| C9-C10 | 1.521 |
| C10-C11 | 1.536 |
| C11-C12 | 1.539 |
| C12-C13 | 1.468 |
| C13#N14 | 1.157 |
| C12-C15 | 1.540 |
| C15-C16 | 1.523 |
| C9-C5 | 1.537 |
| C16-C5 | 1.534 |
| C1-H17 | 1.089 |
| C1-H18 | 1.089 |
| C1-H19 | 1.093 |
| C3-H20 | 1.091 |
| C3-H21 | 1.091 |
| C3-H22 | 1.092 |
| C4-H23 | 1.091 |
| C4-H24 | 1.089 |
| C4-H25 | 1.092 |
| C6-H26 | 1.092 |
| C6-H27 | 1.091 |
| C7-H28 | 1.090 |
| C7-H29 | 1.094 |
| N8-H30 | 1.011 |
| C9-H31 | 1.107 |
| C10-H32 | 1.091 |
| C10-H33 | 1.093 |
| C11-H34 | 1.090 |
| C11-H35 | 1.089 |
| C12-H36 | 1.094 |
| C15-H37 | 1.091 |
| C15-H38 | 1.092 |
| C16-H39 | 1.092 |
| C16-H40 | 1.097 |

| angle | value (degrees) |
| --- | --- |
| C1-Si2-C3 | 106.2 |
| C1-Si2-C4 | 106.8 |
| C1-Si2-C5 | 117.8 |
| C3-Si2-C4 | 108.8 |
| C3-Si2-C5 | 106.0 |
| C4-Si2-C5 | 110.9 |
| Si2-C5-C6 | 105.7 |
| Si2-C5-C9 | 117.7 |
| Si2-C5-C16 | 113.1 |
| C6-C5-C9 | 99.8 |
| C6-C5-C16 | 108.3 |
| C9-C5-C16 | 110.9 |
| C5-C6-C7 | 106.1 |
| C6-C7-N8 | 104.5 |

### C[Si](C)(C)[C@]12CCN[C@@H]1CC[C@@H](C#N)CC2

| bond | length (Å) |
| --- | --- |
| C1-Si2 | 1.870 |
| Si2-C3 | 1.877 |
| Si2-C4 | 1.876 |
| Si2-C5 | 1.915 |
| C5-C6 | 1.558 |
| C6-C7 | 1.540 |
| C7-N8 | 1.468 |
| N8-C9 | 1.463 |
| C9-C10 | 1.523 |
| C10-C11 | 1.535 |
| C11-C12 | 1.536 |
| C12-C13 | 1.468 |
| C13#N14 | 1.157 |
| C12-C15 | 1.540 |
| C15-C16 | 1.523 |
| C9-C5 | 1.538 |
| C16-C5 | 1.535 |
| C1-H17 | 1.092 |
| C1-H18 | 1.089 |
| C1-H19 | 1.090 |
| C3-H20 | 1.090 |
| C3-H21 | 1.090 |
| C3-H22 | 1.093 |
| C4-H23 | 1.091 |
| C4-H24 | 1.092 |
| C4-H25 | 1.091 |
| C6-H26 | 1.092 |
| C6-H27 | 1.091 |
| C7-H28 | 1.090 |
| C7-H29 | 1.093 |
| N8-H30 | 1.011 |
| C9-H31 | 1.103 |
| C10-H32 | 1.091 |
| C10-H33 | 1.093 |
| C11-H34 | 1.090 |
| C11-H35 | 1.088 |
| C12-H36 | 1.093 |
| C15-H37 | 1.093 |
| C15-H38 | 1.092 |
| C16-H39 | 1.096 |
| C16-H40 | 1.092 |

| angle | value (degrees) |
| --- | --- |
| C1-Si2-C3 | 106.2 |
| C1-Si2-C4 | 108.4 |
| C1-Si2-C5 | 111.3 |
| C3-Si2-C4 | 106.4 |
| C3-Si2-C5 | 118.0 |
| C4-Si2-C5 | 106.2 |
| Si2-C5-C6 | 105.4 |
| Si2-C5-C9 | 118.0 |
| Si2-C5-C16 | 113.4 |
| C6-C5-C9 | 99.3 |
| C6-C5-C16 | 108.1 |
| C9-C5-C16 | 110.9 |
| C5-C6-C7 | 106.0 |
| C6-C7-N8 | 104.5 |

### C[Si](C)(C)[C@]12CCNC[C@H]1CO[C@H](C(F)(F)F)O2

| bond | length (Å) |
| --- | --- |
| C1-Si2 | 1.865 |
| Si2-C3 | 1.876 |
| Si2-C4 | 1.867 |
| Si2-C5 | 1.927 |
| C5-C6 | 1.533 |
| C6-C7 | 1.523 |
| C7-N8 | 1.458 |
| N8-C9 | 1.451 |
| C9-C10 | 1.539 |
| C10-C11 | 1.534 |
| C11-O12 | 1.429 |
| O12-C13 | 1.383 |
| C13-C14 | 1.525 |
| C14-F15 | 1.333 |
| C14-F16 | 1.333 |
| C14-F17 | 1.329 |
| C13-O18 | 1.395 |
| C10-C5 | 1.537 |
| O18-C5 | 1.464 |
| C1-H19 | 1.093 |
| C1-H20 | 1.088 |
| C1-H21 | 1.089 |
| C3-H22 | 1.090 |
| C3-H23 | 1.092 |
| C3-H24 | 1.092 |
| C4-H25 | 1.091 |
| C4-H26 | 1.091 |
| C4-H27 | 1.090 |
| C6-H28 | 1.094 |
| C6-H29 | 1.091 |
| C7-H30 | 1.090 |
| C7-H31 | 1.092 |
| N8-H32 | 1.014 |
| C9-H33 | 1.092 |
| C9-H34 | 1.092 |
| C10-H35 | 1.094 |
| C11-H36 | 1.087 |
| C11-H37 | 1.095 |
| C13-H38 | 1.099 |

| angle | value (degrees) |
| --- | --- |
| C1-Si2-C3 | 107.8 |
| C1-Si2-C4 | 108.3 |
| C1-Si2-C5 | 115.9 |
| C3-Si2-C4 | 110.4 |
| C3-Si2-C5 | 107.7 |
| C4-Si2-C5 | 106.6 |
| Si2-C5-C6 | 107.5 |
| Si2-C5-C10 | 115.1 |
| Si2-C5-O18 | 109.4 |
| C6-C5-C10 | 110.3 |
| C6-C5-O18 | 104.2 |
| C10-C5-O18 | 109.7 |
| C5-C6-C7 | 113.1 |
| C6-C7-N8 | 113.2 |

### C[Si](C)(C)[C@]12CCNC[C@@H]1CO[C@H](C(F)(F)F)O2

| bond | length (Å) |
| --- | --- |
| C1-Si2 | 1.864 |
| Si2-C3 | 1.868 |
| Si2-C4 | 1.878 |
| Si2-C5 | 1.943 |
| C5-C6 | 1.526 |
| C6-C7 | 1.531 |
| C7-N8 | 1.461 |
| N8-C9 | 1.457 |
| C9-C10 | 1.528 |
| C10-C11 | 1.516 |
| C11-O12 | 1.435 |
| O12-C13 | 1.389 |
| C13-C14 | 1.525 |
| C14-F15 | 1.334 |
| C14-F16 | 1.328 |
| C14-F17 | 1.333 |
| C13-O18 | 1.395 |
| C10-C5 | 1.528 |
| O18-C5 | 1.471 |
| C1-H19 | 1.093 |
| C1-H20 | 1.089 |
| C1-H21 | 1.087 |
| C3-H22 | 1.091 |
| C3-H23 | 1.091 |
| C3-H24 | 1.091 |
| C4-H25 | 1.091 |
| C4-H26 | 1.089 |
| C4-H27 | 1.093 |
| C6-H28 | 1.090 |
| C6-H29 | 1.095 |
| C7-H30 | 1.089 |
| C7-H31 | 1.091 |
| N8-H32 | 1.012 |
| C9-H33 | 1.090 |
| C9-H34 | 1.091 |
| C10-H35 | 1.098 |
| C11-H36 | 1.093 |
| C11-H37 | 1.091 |
| C13-H38 | 1.098 |

| angle | value (degrees) |
| --- | --- |
| C1-Si2-C3 | 108.5 |
| C1-Si2-C4 | 106.0 |
| C1-Si2-C5 | 112.5 |
| C3-Si2-C4 | 108.9 |
| C3-Si2-C5 | 104.9 |
| C4-Si2-C5 | 115.9 |
| Si2-C5-C6 | 112.4 |
| Si2-C5-C10 | 119.7 |
| Si2-C5-O18 | 102.4 |
| C6-C5-C10 | 106.6 |
| C6-C5-O18 | 106.5 |
| C10-C5-O18 | 108.5 |
| C5-C6-C7 | 111.1 |
| C6-C7-N8 | 114.4 |

### C[Si](C)(C)[C@]12CCNC[C@@H]1CO[C@@H](C(F)(F)F)O2

| bond | length (Å) |
| --- | --- |
| C1-Si2 | 1.873 |
| Si2-C3 | 1.877 |
| Si2-C4 | 1.866 |
| Si2-C5 | 1.952 |
| C5-C6 | 1.529 |
| C6-C7 | 1.538 |
| C7-N8 | 1.462 |
| N8-C9 | 1.459 |
| C9-C10 | 1.523 |
| C10-C11 | 1.514 |
| C11-O12 | 1.429 |
| O12-C13 | 1.392 |
| C13-C14 | 1.524 |
| C14-F15 | 1.333 |
| C14-F16 | 1.335 |
| C14-F17 | 1.326 |
| C13-O18 | 1.390 |
| C10-C5 | 1.529 |
| O18-C5 | 1.459 |
| C1-H19 | 1.090 |
| C1-H20 | 1.093 |
| C1-H21 | 1.090 |
| C3-H22 | 1.089 |
| C3-H23 | 1.093 |
| C3-H24 | 1.091 |
| C4-H25 | 1.092 |
| C4-H26 | 1.089 |
| C4-H27 | 1.091 |
| C6-H28 | 1.094 |
| C6-H29 | 1.093 |
| C7-H30 | 1.089 |
| C7-H31 | 1.087 |
| N8-H32 | 1.013 |
| C9-H33 | 1.091 |
| C9-H34 | 1.095 |
| C10-H35 | 1.098 |
| C11-H36 | 1.092 |
| C11-H37 | 1.088 |
| C13-H38 | 1.099 |

| angle | value (degrees) |
| --- | --- |
| C1-Si2-C3 | 104.7 |
| C1-Si2-C4 | 107.0 |
| C1-Si2-C5 | 113.9 |
| C3-Si2-C4 | 110.0 |
| C3-Si2-C5 | 115.7 |
| C4-Si2-C5 | 105.3 |
| Si2-C5-C6 | 110.0 |
| Si2-C5-C10 | 120.8 |
| Si2-C5-O18 | 107.0 |
| C6-C5-C10 | 106.5 |
| C6-C5-O18 | 105.4 |
| C10-C5-O18 | 106.0 |
| C5-C6-C7 | 112.3 |
| C6-C7-N8 | 115.7 |

### C[Si](C)(C)[C@]12CCNC[C@@H]1O[C@H](/C=C\c1ccccc1)NC2

| bond | length (Å) |
| --- | --- |
| C1-Si2 | 1.874 |
| Si2-C3 | 1.867 |
| Si2-C4 | 1.881 |
| Si2-C5 | 1.933 |
| C5-C6 | 1.539 |
| C6-C7 | 1.526 |
| C7-N8 | 1.463 |
| N8-C9 | 1.459 |
| C9-C10 | 1.511 |
| C10-O11 | 1.420 |
| O11-C12 | 1.418 |
| C12-C13 | 1.494 |
| C13=C14 | 1.340 |
| C14-C15 | 1.471 |
| C15:C16 | 1.399 |
| C16:C17 | 1.390 |
| C17:C18 | 1.391 |
| C18:C19 | 1.391 |
| C19:C20 | 1.388 |
| C12-N21 | 1.459 |
| N21-C22 | 1.462 |
| C10-C5 | 1.532 |
| C20:C15 | 1.399 |
| C22-C5 | 1.534 |
| C1-H23 | 1.089 |
| C1-H24 | 1.092 |
| C1-H25 | 1.092 |
| C3-H26 | 1.089 |
| C3-H27 | 1.088 |
| C3-H28 | 1.093 |
| C4-H29 | 1.090 |
| C4-H30 | 1.091 |
| C4-H31 | 1.093 |
| C6-H32 | 1.095 |
| C6-H33 | 1.094 |
| C7-H34 | 1.090 |
| C7-H35 | 1.094 |
| N8-H36 | 1.010 |
| C9-H37 | 1.100 |
| C9-H38 | 1.090 |
| C10-H39 | 1.103 |
| C12-H40 | 1.103 |
| C13-H41 | 1.083 |
| C14-H42 | 1.085 |
| C16-H43 | 1.081 |
| C17-H44 | 1.081 |
| C18-H45 | 1.081 |
| C19-H46 | 1.081 |
| C20-H47 | 1.082 |
| N21-H48 | 1.013 |
| C22-H49 | 1.103 |
| C22-H50 | 1.090 |

| angle | value (degrees) |
| --- | --- |
| C1-Si2-C3 | 109.1 |
| C1-Si2-C4 | 105.0 |
| C1-Si2-C5 | 107.6 |
| C3-Si2-C4 | 106.0 |
| C3-Si2-C5 | 115.4 |
| C4-Si2-C5 | 113.3 |
| Si2-C5-C6 | 113.4 |
| Si2-C5-C10 | 115.2 |
| Si2-C5-C22 | 107.0 |
| C6-C5-C10 | 106.6 |
| C6-C5-C22 | 110.2 |
| C10-C5-C22 | 104.0 |
| C5-C6-C7 | 113.1 |
| C6-C7-N8 | 110.5 |